# Computed reaction enthalpies from bond strengths (gas phase, 298.15 K, bond dissociation enthalpies in kcal/mol, from a machine-learned potential, ±0.5 kcal/mol)

CC(=O)OC(C)C(F)(F)F + C (methane) -> CC(C)=O (acetone) + CC(O)C(F)(F)F; broken C-O in CC(=O)OC(C)C(F)(F)F 100.8, C-H in C (methane) 104.7; formed C-C in CC(C)=O (acetone) 84.2, O-H in CC(O)C(F)(F)F 108.4; ΔH 205.5 - 192.6 = 12.9 kcal/mol

N#CCCc1cccc(F)c1 + O (water) -> N#CO + CCc1cccc(F)c1; broken C-C in N#CCCc1cccc(F)c1 121.0, O-H in O (water) 118.6; formed C-O in N#CO 117.6, C-H in CCc1cccc(F)c1 101.8; ΔH 239.6 - 219.4 = 20.2 kcal/mol

CC(C)(C)c1cnc(CN)nc1 + S (hydrogen sulfide) -> NCS + CC(C)(C)c1cncnc1; broken C-C in CC(C)(C)c1cnc(CN)nc1 94.9, S-H in S (hydrogen sulfide) 90.9; formed C-S in NCS 69.1, C-H in CC(C)(C)c1cncnc1 109.1; ΔH 185.8 - 178.2 = 7.6 kcal/mol